Electron affinities of radicals, computed (isolated molecules, 298.15 K, machine-learned potential, ±2 kJ/mol)

radical: anion | electron affinity (kJ/mol)
CCC1CC[C](C#N)C1: CCC1CC[C-](C#N)C1 | 107.2
[NH]Cc1ncns1: [NH-]Cc1ncns1 | 133.9
CC(=O)[C]1COCO1: CC(=O)[C-]1COCO1 | 139.6
CC[C]1CCOC1=O: CC[C-]1CCOC1=O | 154.8
C[N]c1cccc(S)c1: C[N-]c1cccc(S)c1 | 178.0
[CH2]C(=O)C1COCO1: [CH2-]C(=O)C1COCO1 | 208.0
CNc1cccc([S])c1: CNc1cccc([S-])c1 | 217.7
CC#CCC=CC([NH])=O: CC#CCC=CC([NH-])=O | 282.4